Enthalpies of homolysis, calculated (isolated molecules, 298.15 K, ±0.02 eV):

CSc1ccc(S)nn1

bond: radicals formed; enthalpy of homolysis (eV)
C-S: [CH3] + [S]c1ccc(S)nn1; 3.195
C-S: C[S] + Sc1cc[c]nn1; 3.731
C-S: CSc1cc[c]nn1 + [SH]; 3.728
C-H: [CH2]Sc1ccc(S)nn1 + [H]; 4.130
C-H: CSc1[c]cc(S)nn1 + [H]; 4.851
C-H: CSc1c[c]c(S)nn1 + [H]; 4.845
S-H: CSc1ccc([S])nn1 + [H]; 3.693

Cc1ccc(Br)nn1

C-C: [CH3] + Brc1cc[c]nn1; 4.450
C-Br: Cc1cc[c]nn1 + [Br]; 3.365
C-H: [CH2]c1ccc(Br)nn1 + [H]; 3.983
C-H: Cc1[c]cc(Br)nn1 + [H]; 4.811
C-H: Cc1c[c]c(Br)nn1 + [H]; 4.873